# Conformers, calculated (gas phase, atoms numbered as in the SMILES, hydrogens last, machine-learned potential, ±0.4 kJ/mol)

## CN(C)NC(=S)Nc1ccc(N)cc1

conformer,shape,relative energy (kJ/mol)
1,C1-N2-N4-C5 -93°; N2-N4-C5-S6 159°; N4-C5-N7-C8 -180°; C5-N7-C8-C9 -144°; C10-C11-N12-H25 28°,0.00
2,C1-N2-N4-C5 93°; N2-N4-C5-S6 -164°; N4-C5-N7-C8 173°; C5-N7-C8-C9 44°; C10-C11-N12-H25 -156°,1.03
3,C1-N2-N4-C5 -150°; N2-N4-C5-S6 -148°; N4-C5-N7-C8 27°; C5-N7-C8-C9 -138°; C10-C11-N12-H25 -156°,15.14
4,C1-N2-N4-C5 -150°; N2-N4-C5-S6 -146°; N4-C5-N7-C8 26°; C5-N7-C8-C9 45°; C10-C11-N12-H25 -157°,15.77

## C#CCNC(=S)NC(N)=O

conformer,shape,relative energy (kJ/mol)
1,C2-C3-N4-C5 -180°; C3-N4-C5-S6 0°; N4-C5-N7-C8 1°; C5-N7-C8-N9 179°; N7-C8-N9-H16 23°; hydrogen bond N4-H···O10 1.86 Å,0.00
2,C2-C3-N4-C5 -91°; C3-N4-C5-S6 -4°; N4-C5-N7-C8 -3°; C5-N7-C8-N9 -178°; N7-C8-N9-H16 170°; hydrogen bond N4-H···O10 1.84 Å,3.57
3,C2-C3-N4-C5 -179°; C3-N4-C5-S6 0°; N4-C5-N7-C8 179°; C5-N7-C8-N9 2°; N7-C8-N9-H16 -3°,14.69
4,C2-C3-N4-C5 -73°; C3-N4-C5-S6 -170°; N4-C5-N7-C8 -177°; C5-N7-C8-N9 6°; N7-C8-N9-H16 -10°,18.44
5,C2-C3-N4-C5 91°; C3-N4-C5-S6 10°; N4-C5-N7-C8 -179°; C5-N7-C8-N9 -1°; N7-C8-N9-H16 179°,19.67

## C=C(C)COC(=O)OCc1ccc(C#N)cc1

conformer,shape,relative energy (kJ/mol)
1,C1-C2-C4-O5 -123°; C2-C4-O5-C6 -96°; C4-O5-C6-O7 -5°; O5-C6-O8-C9 -173°; C6-O8-C9-C10 76°,0.00
2,C1-C2-C4-O5 -124°; C2-C4-O5-C6 -98°; C4-O5-C6-O7 -4°; O5-C6-O8-C9 -174°; C6-O8-C9-C10 78°,0.00
3,C1-C2-C4-O5 -123°; C2-C4-O5-C6 -175°; C4-O5-C6-O7 1°; O5-C6-O8-C9 -177°; C6-O8-C9-C10 82°,0.69
4,C1-C2-C4-O5 -5°; C2-C4-O5-C6 -88°; C4-O5-C6-O7 -5°; O5-C6-O8-C9 176°; C6-O8-C9-C10 -82°,1.23
5,C1-C2-C4-O5 3°; C2-C4-O5-C6 -178°; C4-O5-C6-O7 1°; O5-C6-O8-C9 -178°; C6-O8-C9-C10 83°,1.82

## CC(C)(C)[C@H]1CCC(=O)[C@@H](C2CC2)C1

conformer,shape,relative energy (kJ/mol)
1,C1-C2-C5-C6 -63°; C8-C10-C11-C12 -88°,0.00
2,C1-C2-C5-C6 57°; C8-C10-C11-C12 174°,6.28
3,C1-C2-C5-C6 176°; C8-C10-C11-C12 -35°,7.80
4,C1-C2-C5-C6 -54°; C8-C10-C11-C12 -158°,14.02
5,C1-C2-C5-C6 -54°; C8-C10-C11-C12 172°,16.58